**Enthalpies of isomers, computed (isolated molecules, 298.15 K)**

C7H14BNO3S (±1 kJ/mol):

| isomer | relative enthalpy (kJ/mol) |
| --- | --- |
| CS[C@@H]1[C@@H](NC(C)=O)C[C@@H]1B(O)O | 11.9 |
| CS[C@@H]1[C@H](NC(C)=O)C[C@H]1B(O)O | 9.6 |
| CS[C@@H]1[C@@H](B(O)O)C[C@H]1NC(C)=O | 3.2 |
| CS[C@H]1[C@@H](B(O)O)C[C@H]1NC(C)=O | 0.0 |

C10H16O3 (±1 kJ/mol):

| isomer | relative enthalpy (kJ/mol) |
| --- | --- |
| CC(=O)C[C@@H]1C(=O)OC[C@@H]1C(C)C | 1.4 |
| CC(=O)C[C@@H]1C(=O)OC[C@H]1C(C)C | 0.0 |

C11H12O5S (±3 kJ/mol):

| isomer | relative enthalpy (kJ/mol) |
| --- | --- |
| CS(=O)(=O)CC(=O)C(=O)COc1ccccc1 | 112.5 |
| COc1ccc(C(=O)CC(=O)S(C)(=O)=O)cc1 | 100.1 |
| C[S@@](=O)CC(=O)OC(=O)COc1ccccc1 | 85.7 |
| CS(=O)(=O)[C@@H](O)/C=C/C(=O)Oc1ccccc1 | 71.0 |
| COC(=O)CC(=O)c1cccc(S(C)(=O)=O)c1 | 14.1 |
| CC(=O)OCC(=O)c1cccc(S(C)(=O)=O)c1 | 5.4 |
| CC(=O)Oc1cccc(C(=O)CS(C)(=O)=O)c1 | 0.0 |
| COC(=O)c1cccc(C(=O)CS(C)(=O)=O)c1 | 0.0 |

C14H17BN4O3 (±1.3 kJ/mol):

| isomer | relative enthalpy (kJ/mol) |
| --- | --- |
| CC(C)(C)c1nc(/C=N\c2ccccc2C=O)n(B(O)O)n1 | 22.8 |
| CC(C)(C)c1nc(/C=N/c2ccccc2C=O)n(B(O)O)n1 | 0.0 |

C6H5N3 (±1.7 kJ/mol):

| isomer | relative enthalpy (kJ/mol) |
| --- | --- |
| C#Cc1ncc(N)cn1 | 156.5 |
| Cc1ncc(C#N)cn1 | 0.0 |

C11H14O2S2 (±1 kJ/mol):

| isomer | relative enthalpy (kJ/mol) |
| --- | --- |
| C=C[C@@H](OC/C=C\c1cccs1)[S@@](C)=O | 6.7 |
| C=C[C@@H](OC/C=C\c1cccs1)[S@](C)=O | 5.2 |
| C=C[C@@H](OC/C=C/c1cccs1)[S@](C)=O | 0.2 |
| C=C[C@@H](OC/C=C/c1cccs1)[S@@](C)=O | 0.0 |

C12H14N2O2 (±3 kJ/mol):

| isomer | relative enthalpy (kJ/mol) |
| --- | --- |
| CC(C)(C)c1cccc2cc([N+](=O)[O-])[nH]c12 | 258.5 |
| CC(C)(C)c1ccc2c([N+](=O)[O-])c[nH]c2c1 | 252.8 |
| CC(C)(C)c1c[nH]c2cc([N+](=O)[O-])ccc12 | 243.4 |
| CC(C)(C)c1cc2cccc([N+](=O)[O-])c2[nH]1 | 224.5 |
| CC(=O)Oc1c[nH]c2cc(N(C)C)ccc12 | 56.9 |
| COC(=O)c1ccc2c(N(C)C)c[nH]c2c1 | 45.2 |
| CC(=O)Oc1cc2cccc(N(C)C)c2[nH]1 | 43.8 |
| COC(=O)c1c[nH]c2cc(N(C)C)ccc12 | 35.7 |
| CC(=O)Oc1cccc2cc(N(C)C)[nH]c12 | 32.9 |
| COC(=O)c1cc2cccc(N(C)C)c2[nH]1 | 30.6 |
| COC(=O)c1cccc2cc(N(C)C)[nH]c12 | 11.8 |
| NC(=O)CC(=O)Nc1cccc(C2CC2)c1 | 0.0 |

C4H6FNO4 (±1.9 kJ/mol):

| isomer | relative enthalpy (kJ/mol) |
| --- | --- |
| O=C(O)COC(=O)NCF | 22.5 |
| O=C(O)CN(CF)C(=O)O | 0.0 |